Deprotonation enthalpies (calculated, isolated molecules, 298.15 K, machine-learned potential, ±0.5 kcal/mol):

NCCN=CCC=O:

ion formed,atom,deprotonation enthalpy (kcal/mol)
NCCN=C[CH-]C=O,C,339.6
[NH-]CCN=CCC=O,N,384.5

N#CCC1CC=CCC1:

ion formed,atom,deprotonation enthalpy (kcal/mol)
N#C[CH-]C1CC=CCC1,C,372.6